# Calculated enthalpies of isomers (gas phase, 298.15 K, from a machine-learned potential, ±0.9 kJ/mol)

## C6H11NO2

isomer: relative enthalpy (kJ/mol)
- C[C@H]1NCOC[C@@H]1C=O: 0.0
- C[C@H]1NCOC[C@H]1C=O: 5.0

## C8H10F3NO

- NC/C=C/C=C/C=C\OC(F)(F)F: 0.0
- NC/C=C/C=C/C=C/OC(F)(F)F: 2.0
- NC/C=C/C=C\C=C/OC(F)(F)F: 5.9
- NC/C=C/C=C\C=C\OC(F)(F)F: 7.3

## C9H12N2O

- CN(C)[C@H]1O[C@@H]1c1ccncc1: 0.0
- CN(C)[C@H]1O[C@H]1c1ccncc1: 3.3

## C15H23N3

- c1cnc2c(c1)CN[C@H](C[C@H]1CCNC1)CCC2: 0.0
- c1cnc2c(c1)CN[C@H](C[C@@H]1CCNC1)CCC2: 9.3

## C7H14Si

- CC/C(=C\[SiH3])C1CC1: 0.0
- CC/C(=C/[SiH3])C1CC1: 2.1

## C7H6O3

- C#CCOC(=O)/C=C/C=O: 0.0
- C#CCOC(=O)/C=C\C=O: 9.8